Electron affinities of radicals (computed, isolated molecules, 298.15 K, from a machine-learned potential, ±2 kJ/mol):

| radical | anion | electron affinity (kJ/mol) |
| --- | --- | --- |
| CC(C)C12CC[N]C1OCC2 | CC(C)C12CC[N-]C1OCC2 | 123 |
| [CH2]C(=O)OC1CCCC(CC)N1 | [CH2-]C(=O)OC1CCCC(CC)N1 | 189 |
| CN(C)CC([O])=COC(F)(F)F | CN(C)CC([O-])=COC(F)(F)F | 219 |
| CS(=O)(=O)C1CC[C](C(=O)O)CC1S | CS(=O)(=O)C1CC[C-](C(=O)O)CC1S | 226 |
| CS(=O)(=O)[C]1CCC(C(=O)O)CC1S | CS(=O)(=O)[C-]1CCC(C(=O)O)CC1S | 228 |
| [CH2]S(=O)(=O)C1CCC(C(=O)O)CC1S | [CH2-]S(=O)(=O)C1CCC(C(=O)O)CC1S | 249 |
| CS(=O)(=O)C1CCC(C(=O)O)CC1[S] | CS(=O)(=O)C1CCC(C(=O)O)CC1[S-] | 282 |
| CS(=O)(=O)C1CCC(C([O])=O)CC1S | CS(=O)(=O)C1CCC(C(=O)[O-])CC1S | 383 |